Calculated conformers (isolated molecules, atoms numbered as in the SMILES, hydrogens last, ±0.1 kcal/mol)

CN[C@H]1C[C@H]2[C@@H](N1)OC[C@@H]2[Si](C)(C)C:

| conformer | shape | ΔE (kcal/mol) |
| --- | --- | --- |
| 1 | C1-N2-C3-C4 178°; C9-C10-Si11-C12 60° | 0.00 |
| 2 | C1-N2-C3-C4 -46°; C9-C10-Si11-C12 -60° | 1.91 |
| 3 | C1-N2-C3-C4 80°; C9-C10-Si11-C12 -180° | 2.30 |
| 4 | C1-N2-C3-C4 -46°; C9-C10-Si11-C12 -61° | 3.17 |
| 5 | C1-N2-C3-C4 166°; C9-C10-Si11-C12 -178° | 3.17 |

CN[C@H]1C[C@@H]2[C@H](N1)OC[C@H]2[Si](C)(C)C:

| conformer | shape | ΔE (kcal/mol) |
| --- | --- | --- |
| 1 | C1-N2-C3-C4 64°; C9-C10-Si11-C12 -61° | 0.00 |
| 2 | C1-N2-C3-C4 67°; C9-C10-Si11-C12 179° | 0.09 |
| 3 | C1-N2-C3-C4 179°; C9-C10-Si11-C12 177° | 0.26 |
| 4 | C1-N2-C3-C4 -67°; C9-C10-Si11-C12 62° | 0.75 |